Reaction enthalpies from bond strengths, calculated (gas phase, 298.15 K, bond dissociation enthalpies in kJ/mol, from a machine-learned potential, ±2 kJ/mol)

COc1ccc(CCCO)cc1 + N -> COc1ccc(C(N)CCO)cc1 + [H][H]; broken C-H in COc1ccc(CCCO)cc1 370, N-H in N 449; formed C-N in COc1ccc(C(N)CCO)cc1 322, H-H in [H][H] 435; ΔH 819 - 757 = 62 kJ/mol